## Enthalpies of isomers of C8H9BClNO2 (calculated, isolated molecules, 298.15 K, ±2 kJ/mol)

isomer: enthalpy above the lowest of these (kJ/mol)
N=C(CB(O)O)c1ccc(Cl)cc1: 0
N=C(Cc1ccc(Cl)cc1)B(O)O: 31